**Vibrations, calculated (gas phase, harmonic)**

CCCNS(=O)(=O)c1cccc(CC)c1, C11H17NO2S:

Harmonic vibrations (cm^-1): 21, 25, 37, 57, 90, 119, 142, 158, 173, 230, 238, 253, 285, 316, 321, 341, 350, 420, 449, 496, 513, 549, 589, 623, 634, 708, 712, 765, 792, 812, 849, 883, 912, 925, 929, 941, 994, 1002, 1016, 1062, 1070, 1092, 1109, 1112, 1127, 1151, 1174, 1185, 1200, 1246, 1270, 1273, 1322, 1327, 1340, 1343, 1362, 1391, 1412, 1413, 1421, 1455, 1464, 1496, 1500, 1504, 1509, 1512, 1513, 1518, 1526, 1627, 1647, 2998, 3034, 3037, 3040, 3049, 3085, 3089, 3106, 3117, 3118, 3120, 3125, 3174, 3189, 3197, 3212, 3560
Zero-point energy: 169.5 kcal/mol
Entropy at 298.15 K (vibrations below 60 cm^-1 counted as 60): 533.1 J/(mol K)
Rotational constants (GHz): 0.603, 0.400, 0.290

CCCNS(=O)(=O)c1cccc(O)c1, C9H13NO3S:

Harmonic vibrations (cm^-1): 25, 47, 60, 88, 128, 165, 173, 233, 238, 252, 302, 311, 342, 359, 361, 447, 453, 500, 524, 537, 591, 614, 629, 698, 713, 765, 807, 871, 884, 909, 918, 920, 930, 997, 1013, 1062, 1093, 1108, 1117, 1150, 1174, 1176, 1201, 1202, 1271, 1288, 1324, 1343, 1345, 1350, 1393, 1414, 1422, 1457, 1480, 1500, 1510, 1513, 1526, 1527, 1642, 1650, 3001, 3033, 3040, 3084, 3105, 3117, 3126, 3183, 3196, 3212, 3220, 3561, 3840
Zero-point energy: 136.9 kcal/mol
Entropy at 298.15 K (vibrations below 60 cm^-1 counted as 60): 495.6 J/(mol K)
Rotational constants (GHz): 0.871, 0.379, 0.327

CCCNS(=O)(=O)c1cccc(S(C)(=O)=O)c1, C10H15NO4S2:

Harmonic vibrations (cm^-1): 19, 26, 35, 56, 89, 102, 108, 135, 174, 202, 225, 236, 245, 261, 272, 312, 316, 336, 339, 389, 433, 452, 473, 498, 531, 544, 582, 599, 619, 683, 701, 765, 770, 808, 827, 882, 914, 929, 936, 964, 976, 978, 1013, 1015, 1063, 1104, 1106, 1110, 1142, 1152, 1174, 1184, 1190, 1214, 1271, 1303, 1324, 1335, 1345, 1354, 1382, 1394, 1415, 1424, 1443, 1458, 1459, 1462, 1500, 1501, 1510, 1512, 1526, 1625, 1631, 3005, 3033, 3043, 3060, 3085, 3109, 3120, 3128, 3166, 3176, 3198, 3210, 3210, 3217, 3568
Zero-point energy: 158.3 kcal/mol
Entropy at 298.15 K (vibrations below 60 cm^-1 counted as 60): 568.9 J/(mol K)
Rotational constants (GHz): 0.520, 0.248, 0.200

CCCNS(=O)(=O)c1ccccc1, C9H13NO2S:

Harmonic vibrations (cm^-1): 27, 38, 48, 98, 148, 178, 192, 210, 283, 316, 329, 373, 408, 423, 467, 482, 576, 579, 620, 624, 704, 733, 767, 783, 866, 872, 899, 934, 949, 998, 1013, 1016, 1024, 1046, 1098, 1108, 1121, 1137, 1170, 1176, 1196, 1207, 1270, 1314, 1324, 1345, 1384, 1387, 1401, 1425, 1454, 1480, 1496, 1503, 1516, 1516, 1519, 1631, 1638, 3014, 3031, 3045, 3075, 3106, 3119, 3133, 3187, 3197, 3205, 3212, 3216, 3561
Zero-point energy: 134.3 kcal/mol
Entropy at 298.15 K (vibrations below 60 cm^-1 counted as 60): 471.6 J/(mol K)
Rotational constants (GHz): 1.238, 0.447, 0.396

CCNS(=O)(=O)c1cccc(CC)c1, C10H15NO2S:

Harmonic vibrations (cm^-1): 24, 30, 46, 71, 124, 141, 158, 174, 230, 257, 274, 302, 317, 341, 361, 403, 447, 477, 510, 548, 575, 619, 636, 705, 714, 793, 811, 814, 849, 880, 926, 940, 964, 993, 1001, 1016, 1070, 1093, 1096, 1112, 1127, 1149, 1170, 1185, 1200, 1246, 1272, 1302, 1327, 1340, 1361, 1378, 1400, 1414, 1423, 1454, 1464, 1496, 1503, 1505, 1508, 1512, 1518, 1531, 1626, 1646, 3011, 3039, 3044, 3045, 3086, 3107, 3121, 3122, 3126, 3139, 3173, 3188, 3196, 3211, 3558
Zero-point energy: 151.6 kcal/mol
Entropy at 298.15 K (vibrations below 60 cm^-1 counted as 60): 505.0 J/(mol K)
Rotational constants (GHz): 0.920, 0.378, 0.351

CCNS(=O)(=O)c1cccc(N(C)C)c1, C10H16N2O2S:

Harmonic vibrations (cm^-1): 24, 43, 60, 72, 123, 130, 141, 170, 174, 201, 255, 266, 285, 294, 305, 356, 377, 419, 447, 461, 514, 528, 552, 578, 621, 639, 699, 702, 793, 813, 831, 875, 886, 896, 962, 983, 988, 1012, 1086, 1095, 1110, 1128, 1136, 1150, 1157, 1170, 1191, 1201, 1215, 1269, 1302, 1335, 1351, 1377, 1384, 1399, 1422, 1450, 1454, 1471, 1488, 1498, 1503, 1503, 1508, 1519, 1530, 1531, 1541, 1616, 1649, 2990, 2998, 3011, 3044, 3089, 3092, 3106, 3124, 3138, 3139, 3147, 3189, 3215, 3225, 3234, 3556
Zero-point energy: 162.3 kcal/mol
Entropy at 298.15 K (vibrations below 60 cm^-1 counted as 60): 528.7 J/(mol K)
Rotational constants (GHz): 0.835, 0.330, 0.303